Computed tautomeric equilibria (isolated molecules, 298.15 K, from a machine-learned potential, ±1.4 kJ/mol)

tautomer A: tautomer B, ΔH (A to B) (kJ/mol), ΔG (A to B) (kJ/mol), B at equilibrium (%)
OC=CSC=CO: O=CCSCC=O, -38.3, -41.2, >99
O=CCSC=CO: O=CCSCC=O, -17.0, -16.3, >99
OC=CSCCCl: O=CCSCCCl, -15.1, -17.5, >99
OC=CSCCl: O=CCSCCl, -21.3, -22.0, >99
OC=CSCO: O=CCSCO, -18.9, -19.3, >99
OC=CSCS: O=CCSCS, -18.2, -18.2, >99
[O-][N+](O)=CSCBr: O=[N+]([O-])CSCBr, -47.0, -46.9, >99
[O-][N+](O)=CSCC1CC1: O=[N+]([O-])CSCC1CC1, -56.2, -55.8, >99
[O-][N+](O)=CSCCO: O=[N+]([O-])CSCCO, -43.0, -42.4, >99
[O-][N+](O)=CSCCl: O=[N+]([O-])CSCCl, -58.9, -58.8, >99
[O-][N+](O)=CSCS: O=[N+]([O-])CSCS, -47.7, -47.4, >99
C=CCSSC=CO: C=CCSSCC=O, -22.6, -24.4, >99
CC(O)=CSSCCF: CC(=O)CSSCCF, -21.9, -24.9, >99
C=C(O)CSSCCF: CC(=O)CSSCCF, -42.9, -46.5, >99